Conformers, computed (isolated molecules, atoms numbered as in the SMILES, hydrogens last, from a machine-learned potential, ±0.1 kcal/mol)

N=C(Cc1ccncc1)OCOC(F)(F)F

| conformer | shape | energy above the lowest (kcal/mol) |
| --- | --- | --- |
| 1 | N1-C2-C3-C4 1°; C2-C3-C4-C5 94°; N1-C2-O10-C11 5°; C2-O10-C11-O12 80°; O10-C11-O12-C13 84° | 0.00 |
| 2 | N1-C2-C3-C4 1°; C2-C3-C4-C5 95°; N1-C2-O10-C11 7°; C2-O10-C11-O12 77°; O10-C11-O12-C13 63° | 0.04 |
| 3 | N1-C2-C3-C4 -1°; C2-C3-C4-C5 90°; N1-C2-O10-C11 0°; C2-O10-C11-O12 178°; O10-C11-O12-C13 93° | 0.62 |
| 4 | N1-C2-C3-C4 1°; C2-C3-C4-C5 86°; N1-C2-O10-C11 -1°; C2-O10-C11-O12 -180°; O10-C11-O12-C13 93° | 0.62 |
| 5 | N1-C2-C3-C4 101°; C2-C3-C4-C5 75°; N1-C2-O10-C11 -3°; C2-O10-C11-O12 179°; O10-C11-O12-C13 88° | 1.44 |

N=C(Cc1ccncc1)OCS

| conformer | shape | energy above the lowest (kcal/mol) |
| --- | --- | --- |
| 1 | N1-C2-C3-C4 1°; C2-C3-C4-C5 89°; N1-C2-O10-C11 2°; C2-O10-C11-S12 77°; O10-C11-S12-H22 -80° | 0.00 |
| 2 | N1-C2-C3-C4 -108°; C2-C3-C4-C5 -109°; N1-C2-O10-C11 4°; C2-O10-C11-S12 77°; O10-C11-S12-H22 -80° | 1.44 |
| 3 | N1-C2-C3-C4 0°; C2-C3-C4-C5 87°; N1-C2-O10-C11 0°; C2-O10-C11-S12 -175°; O10-C11-S12-H22 -74° | 2.38 |

C#CCNC(=O)OCC(C)(C)C

| conformer | shape | energy above the lowest (kcal/mol) |
| --- | --- | --- |
| 1 | C2-C3-N4-C5 -89°; C3-N4-C5-O6 -15°; N4-C5-O7-C8 175°; C5-O7-C8-C9 -104°; O7-C8-C9-C10 -180° | 0.00 |
| 2 | C2-C3-N4-C5 -96°; C3-N4-C5-O6 -15°; N4-C5-O7-C8 177°; C5-O7-C8-C9 -177°; O7-C8-C9-C10 180° | 0.06 |
| 3 | C2-C3-N4-C5 173°; C3-N4-C5-O6 -9°; N4-C5-O7-C8 176°; C5-O7-C8-C9 -104°; O7-C8-C9-C10 -60° | 0.16 |
| 4 | C2-C3-N4-C5 -173°; C3-N4-C5-O6 8°; N4-C5-O7-C8 -179°; C5-O7-C8-C9 -180°; O7-C8-C9-C10 180° | 0.26 |
| 5 | C2-C3-N4-C5 163°; C3-N4-C5-O6 -4°; N4-C5-O7-C8 -179°; C5-O7-C8-C9 104°; O7-C8-C9-C10 60° | 0.28 |

C#CCNC(=O)OCCN

| conformer | shape | energy above the lowest (kcal/mol) |
| --- | --- | --- |
| 1 | C2-C3-N4-C5 -178°; C3-N4-C5-O6 8°; N4-C5-O7-C8 -177°; C5-O7-C8-C9 84°; O7-C8-C9-N10 62° | 0.00 |
| 2 | C2-C3-N4-C5 97°; C3-N4-C5-O6 16°; N4-C5-O7-C8 -177°; C5-O7-C8-C9 -177°; O7-C8-C9-N10 66° | 0.01 |
| 3 | C2-C3-N4-C5 173°; C3-N4-C5-O6 -9°; N4-C5-O7-C8 178°; C5-O7-C8-C9 -177°; O7-C8-C9-N10 63° | 0.11 |
| 4 | C2-C3-N4-C5 68°; C3-N4-C5-O6 -163°; N4-C5-O7-C8 -177°; C5-O7-C8-C9 84°; O7-C8-C9-N10 61° | 0.14 |
| 5 | C2-C3-N4-C5 173°; C3-N4-C5-O6 -7°; N4-C5-O7-C8 -180°; C5-O7-C8-C9 83°; O7-C8-C9-N10 177° | 0.67 |